## Tautomeric equilibria (calculated, isolated molecules, 298.15 K, machine-learned potential, ±0.4 kcal/mol)

| tautomer A | tautomer B | ΔH (A to B) (kcal/mol) | ΔG (A to B) (kcal/mol) | B at equilibrium (%) |
| --- | --- | --- | --- | --- |
| FCOc1ccn[nH]1 | FCOc1cc[nH]n1 | -2.8 | -2.8 | >99 |
| CCOC(=O)CCN | CCOC(O)=CCN | 23.2 | 23.4 | <1 |
| CC(=O)CCCC(C)=O | C=C(O)CCC=C(C)O | 20.7 | 21.9 | <1 |
| CC(=O)CCCC(C)=O | C=C(O)CCCC(C)=O | 11.3 | 12.5 | <1 |
| CC(=O)CCCC(C)=O | CC(=O)CCC=C(C)O | 7.3 | 7.8 | <1 |
| CC(=O)CCCC(C)=O | C=C(O)CCCC(=C)O | 23.8 | 24.9 | <1 |